# Conformers, calculated (gas phase, atoms numbered as in the SMILES, hydrogens last, ±0.1 kcal/mol)

## O=[N+]([O-])c1nc(C2CC2)cs1

conformer,shape,relative energy (kcal/mol)
1,O1-N2-C4-N5 0°; N5-C6-C7-C8 145°,0.00
2,O1-N2-C4-N5 -1°; N5-C6-C7-C8 110°,0.98

## ONc1cc2ccnnc2nc1S

conformer,shape,relative energy (kcal/mol)
1,H14-O1-N2-C3 -123°; O1-N2-C3-C4 16°; N11-C12-S13-H19 -9°,0.00
2,H14-O1-N2-C3 -124°; O1-N2-C3-C4 -118°; N11-C12-S13-H19 -6°,2.96

## CC(=O)Nc1ccnc(Cc2ccccc2)n1

conformer,shape,relative energy (kcal/mol)
1,C1-C2-N4-C5 -177°; C2-N4-C5-C6 -2°; N8-C9-C10-C11 89°; C9-C10-C11-C12 103°,0.00
2,C1-C2-N4-C5 -178°; C2-N4-C5-C6 1°; N8-C9-C10-C11 91°; C9-C10-C11-C12 -76°,0.00
3,C1-C2-N4-C5 -178°; C2-N4-C5-C6 3°; N8-C9-C10-C11 91°; C9-C10-C11-C12 96°,0.03
4,C1-C2-N4-C5 -177°; C2-N4-C5-C6 -3°; N8-C9-C10-C11 -93°; C9-C10-C11-C12 -95°,0.03
5,C1-C2-N4-C5 -180°; C2-N4-C5-C6 2°; N8-C9-C10-C11 -95°; C9-C10-C11-C12 74°,0.07

## C[C@@]1(CSc2cccc3ccccc23)CCC[C@@H]2CCCC[C@@H]21

conformer,shape,relative energy (kcal/mol)
1,C1-C2-C3-S4 -61°; C2-C3-S4-C5 -127°; C3-S4-C5-C6 116°; C1 on C2 axial; C3 on C2 equatorial; C19 on C18 equatorial; C22 on C23 axial; C17 on C18 axial; C2 on C23 equatorial,0.00
2,C1-C2-C3-S4 -71°; C2-C3-S4-C5 83°; C3-S4-C5-C6 59°; C1 on C2 axial; C3 on C2 equatorial; C19 on C18 equatorial; C22 on C23 axial; C17 on C18 axial; C2 on C23 equatorial,0.19
3,C1-C2-C3-S4 58°; C2-C3-S4-C5 98°; C3-S4-C5-C6 -117°; C1 on C2 axial; C3 on C2 equatorial; C19 on C18 equatorial; C22 on C23 axial; C17 on C18 axial; C2 on C23 equatorial,0.89
4,C1-C2-C3-S4 57°; C2-C3-S4-C5 88°; C3-S4-C5-C6 59°; C1 on C2 axial; C3 on C2 equatorial; C19 on C18 equatorial; C22 on C23 axial; C17 on C18 axial; C2 on C23 equatorial,1.26
5,C1-C2-C3-S4 56°; C2-C3-S4-C5 -87°; C3-S4-C5-C6 -54°; C1 on C2 axial; C3 on C2 equatorial; C19 on C18 equatorial; C22 on C23 axial; C17 on C18 axial; C2 on C23 equatorial,1.39

## C[C@@]1(CSc2cccc3ccccc23)CCC[C@@H]2CCCC[C@H]21

conformer,shape,relative energy (kcal/mol)
1,C1-C2-C3-S4 176°; C2-C3-S4-C5 89°; C3-S4-C5-C6 60°,0.00
2,C1-C2-C3-S4 51°; C2-C3-S4-C5 163°; C3-S4-C5-C6 110°,1.23
3,C1-C2-C3-S4 57°; C2-C3-S4-C5 91°; C3-S4-C5-C6 57°,1.68
4,C1-C2-C3-S4 -67°; C2-C3-S4-C5 171°; C3-S4-C5-C6 107°,2.45
5,C1-C2-C3-S4 -179°; C2-C3-S4-C5 180°; C3-S4-C5-C6 0°,2.51

## C[C@@]1(CSc2cccc3ccccc23)CCC[C@H]2CCCC[C@@H]21

conformer,shape,relative energy (kcal/mol)
1,C1-C2-C3-S4 67°; C2-C3-S4-C5 -177°; C3-S4-C5-C6 -2°; C1 on C2 equatorial; C3 on C2 axial; C19 on C18 equatorial; C22 on C23 equatorial; C17 on C18 equatorial; C2 on C23 equatorial,0.00
2,C1-C2-C3-S4 72°; C2-C3-S4-C5 -80°; C3-S4-C5-C6 117°; C1 on C2 equatorial; C3 on C2 axial; C19 on C18 equatorial; C22 on C23 equatorial; C17 on C18 equatorial; C2 on C23 equatorial,0.37
3,C1-C2-C3-S4 68°; C2-C3-S4-C5 -81°; C3-S4-C5-C6 -59°; C1 on C2 equatorial; C3 on C2 axial; C19 on C18 equatorial; C22 on C23 equatorial; C17 on C18 equatorial; C2 on C23 equatorial,0.43
4,C1-C2-C3-S4 -37°; C2-C3-S4-C5 -173°; C3-S4-C5-C6 -6°; C1 on C2 equatorial; C3 on C2 axial; C19 on C18 equatorial; C22 on C23 equatorial; C17 on C18 equatorial; C2 on C23 equatorial,2.13
5,C1-C2-C3-S4 -8°; C2-C3-S4-C5 -81°; C3-S4-C5-C6 114°; C1 on C2 equatorial; C3 on C2 axial; C19 on C18 equatorial; C22 on C23 equatorial; C17 on C18 equatorial; C2 on C23 equatorial,2.49